A relaxed molecule, calculated positions (Å). Atoms in the order of the SMILES, hydrogens last

## CS(=O)(=O)/C=C\CS

C5=C6 Z: S2 and C7 on the same side

atom x y z
C1 -0.522 1.428 1.623
S2 0.360 1.386 0.093
O3 -0.610 1.339 -0.966
O4 1.342 2.429 0.124
C5 1.237 -0.136 0.135
C6 0.732 -1.316 -0.239
C7 -0.653 -1.610 -0.707
S8 -0.689 -1.775 -2.518
H9 -1.225 0.600 1.653
H10 0.190 1.373 2.442
H11 -1.048 2.379 1.639
H12 2.266 -0.023 0.442
H13 1.411 -2.162 -0.236
H14 -0.972 -2.578 -0.324
H15 -1.372 -0.854 -0.413
H16 -0.450 -0.478 -2.748